# Conformers (computed, gas phase, atoms numbered as in the SMILES, hydrogens last, from a machine-learned potential, ±0.4 kJ/mol)

## CC(C)(C)C[C@@H](O)[C@H](O)CN

conformer: shape, energy above the lowest (kJ/mol)
1: C1-C2-C5-C6 165°; C2-C5-C6-O7 59°; C5-C6-O7-H24 167°; C5-C6-C8-O9 -173°; C6-C8-O9-H26 -159°; hydrogen bond O7-H···O9 2.11 Å; hydrogen bond O9-H···N11 2.10 Å, 0.0
2: C1-C2-C5-C6 -157°; C2-C5-C6-O7 176°; C5-C6-O7-H24 176°; C5-C6-C8-O9 -65°; C6-C8-O9-H26 -27°; hydrogen bond O7-H···N11 1.94 Å; hydrogen bond O9-H···O7 2.16 Å, 3.7
3: C1-C2-C5-C6 -75°; C2-C5-C6-O7 60°; C5-C6-O7-H24 48°; C5-C6-C8-O9 -178°; C6-C8-O9-H26 38°; hydrogen bond O9-H···O7 2.14 Å, 7.7
4: C1-C2-C5-C6 -78°; C2-C5-C6-O7 -69°; C5-C6-O7-H24 175°; C5-C6-C8-O9 -178°; C6-C8-O9-H26 -161°; hydrogen bond O7-H···O9 2.15 Å; hydrogen bond O9-H···N11 2.15 Å, 12.0

## CC(C)[C@@H](O)[C@@H](O)CC(F)F

1: C1-C2-C4-O5 -175°; C2-C4-O5-H20 176°; C2-C4-C6-O7 -180°; C4-C6-O7-H22 174°; C4-C6-C8-C9 170°; hydrogen bond O5-H···O7 2.19 Å, 0.0
2: C1-C2-C4-O5 -174°; C2-C4-O5-H20 -72°; C2-C4-C6-O7 179°; C4-C6-O7-H22 45°; C4-C6-C8-C9 177°; hydrogen bond O7-H···O5 2.17 Å, 0.7
3: C1-C2-C4-O5 64°; C2-C4-O5-H20 -55°; C2-C4-C6-O7 -72°; C4-C6-O7-H22 -47°; C4-C6-C8-C9 172°; hydrogen bond O7-H···O5 2.19 Å, 6.3
4: C1-C2-C4-O5 -49°; C2-C4-O5-H20 177°; C2-C4-C6-O7 179°; C4-C6-O7-H22 -75°; C4-C6-C8-C9 -173°; hydrogen bond O5-H···O7 2.24 Å, 13.0

## CC(C)[C@@H](O)[C@H](O)CC(F)F

1: C1-C2-C4-O5 -64°; C2-C4-O5-H20 -72°; C2-C4-C6-O7 179°; C4-C6-O7-H22 48°; C4-C6-C8-C9 179°; hydrogen bond O7-H···O5 2.18 Å, 0.0
2: C1-C2-C4-O5 62°; C2-C4-O5-H20 -73°; C2-C4-C6-O7 178°; C4-C6-O7-H22 47°; C4-C6-C8-C9 63°; hydrogen bond O7-H···O5 2.18 Å, 2.3
3: C1-C2-C4-O5 59°; C2-C4-O5-H20 71°; C2-C4-C6-O7 -60°; C4-C6-O7-H22 -166°; C4-C6-C8-C9 -168°, 3.3
4: C1-C2-C4-O5 58°; C2-C4-O5-H20 169°; C2-C4-C6-O7 -177°; C4-C6-O7-H22 175°; C4-C6-C8-C9 -168°; hydrogen bond O5-H···O7 2.11 Å, 3.9
5: C1-C2-C4-O5 -63°; C2-C4-O5-H20 167°; C2-C4-C6-O7 -176°; C4-C6-O7-H22 -79°; C4-C6-C8-C9 51°; hydrogen bond O5-H···O7 2.19 Å, 6.4

## CC(C)[C@@H](O)[C@H](O)CCF

1: C1-C2-C4-O5 -62°; C2-C4-O5-H19 -73°; C2-C4-C6-O7 179°; C4-C6-O7-H21 45°; C4-C6-C8-C9 60°; hydrogen bond O7-H···O5 2.16 Å, 0.0
2: C1-C2-C4-O5 64°; C2-C4-O5-H19 -154°; C2-C4-C6-O7 -54°; C4-C6-O7-H21 -48°; C4-C6-C8-C9 -53°, 1.1
3: C1-C2-C4-O5 65°; C2-C4-O5-H19 86°; C2-C4-C6-O7 -78°; C4-C6-O7-H21 -159°; C4-C6-C8-C9 -173°; hydrogen bond O5-H···O7 2.12 Å, 3.7
4: C1-C2-C4-O5 -59°; C2-C4-O5-H19 -43°; C2-C4-C6-O7 -71°; C4-C6-O7-H21 -42°; C4-C6-C8-C9 -175°; hydrogen bond O7-H···O5 2.15 Å, 7.1
5: C1-C2-C4-O5 -76°; C2-C4-O5-H19 170°; C2-C4-C6-O7 -175°; C4-C6-O7-H21 154°; C4-C6-C8-C9 163°; hydrogen bond O5-H···O7 2.11 Å, 9.3

## CC(C)[C@@H](O)[C@@H](O)CCO

1: C1-C2-C4-O5 -178°; C2-C4-O5-H19 174°; C2-C4-C6-O7 -177°; C4-C6-O7-H21 -168°; C4-C6-C8-C9 -158°; hydrogen bond O5-H···O7 2.17 Å; hydrogen bond O7-H···O10 2.26 Å, 0.0
2: C1-C2-C4-O5 59°; C2-C4-O5-H19 173°; C2-C4-C6-O7 -177°; C4-C6-O7-H21 -169°; C4-C6-C8-C9 -158°; hydrogen bond O5-H···O7 2.17 Å; hydrogen bond O7-H···O10 2.26 Å, 1.3
3: C1-C2-C4-O5 -179°; C2-C4-O5-H19 -180°; C2-C4-C6-O7 -175°; C4-C6-O7-H21 100°; C4-C6-C8-C9 -64°; hydrogen bond O7-H···O10 1.90 Å, 3.5
4: C1-C2-C4-O5 -56°; C2-C4-O5-H19 -157°; C2-C4-C6-O7 67°; C4-C6-O7-H21 -168°; C4-C6-C8-C9 -55°; hydrogen bond O5-H···O10 1.97 Å, 4.8
5: C1-C2-C4-O5 57°; C2-C4-O5-H19 175°; C2-C4-C6-O7 179°; C4-C6-O7-H21 178°; C4-C6-C8-C9 91°; hydrogen bond O5-H···O7 2.17 Å, 10.8

## CC(C)[C@@H](O)[C@H](O)CCO

1: C1-C2-C4-O5 -66°; C2-C4-O5-H19 168°; C2-C4-C6-O7 -175°; C4-C6-O7-H21 -170°; C4-C6-C8-C9 -170°; hydrogen bond O5-H···O7 2.09 Å; hydrogen bond O7-H···O10 1.95 Å, 0.0
2: C1-C2-C4-O5 67°; C2-C4-O5-H19 -152°; C2-C4-C6-O7 -79°; C4-C6-O7-H21 -32°; C4-C6-C8-C9 179°; hydrogen bond O7-H···O5 2.06 Å; hydrogen bond O10-H···O7 1.98 Å, 7.3
3: C1-C2-C4-O5 -78°; C2-C4-O5-H19 169°; C2-C4-C6-O7 -173°; C4-C6-O7-H21 -165°; C4-C6-C8-C9 -175°; hydrogen bond O5-H···O7 2.05 Å; hydrogen bond O7-H···O10 1.91 Å, 9.3
4: C1-C2-C4-O5 154°; C2-C4-O5-H19 50°; C2-C4-C6-O7 -176°; C4-C6-O7-H21 40°; C4-C6-C8-C9 171°; hydrogen bond O7-H···O5 2.09 Å; hydrogen bond O10-H···O7 1.97 Å, 11.1
5: C1-C2-C4-O5 62°; C2-C4-O5-H19 -74°; C2-C4-C6-O7 177°; C4-C6-O7-H21 48°; C4-C6-C8-C9 56°; hydrogen bond O7-H···O5 2.21 Å, 12.2